Conformers of CC(=O)N[C@H]1NC[C@@H](C(F)(F)F)[C@H]1C(C)C, calculated (gas phase, atoms numbered as in the SMILES, hydrogens last, machine-learned potential, ±0.4 kJ/mol)

conformer	shape	relative energy (kJ/mol)
1	C1-C2-N4-C5 -179°; C2-N4-C5-N6 66°; C7-C8-C9-F10 -173°; C8-C13-C14-C15 168°	0.00
2	C1-C2-N4-C5 179°; C2-N4-C5-N6 68°; C7-C8-C9-F10 -53°; C8-C13-C14-C15 -72°	0.39
3	C1-C2-N4-C5 6°; C2-N4-C5-N6 94°; C7-C8-C9-F10 65°; C8-C13-C14-C15 -71°	16.56
4	C1-C2-N4-C5 179°; C2-N4-C5-N6 164°; C7-C8-C9-F10 -64°; C8-C13-C14-C15 -78°	19.22
5	C1-C2-N4-C5 176°; C2-N4-C5-N6 127°; C7-C8-C9-F10 59°; C8-C13-C14-C15 -159°	20.42